Effects of one substituent, computed (isolated molecules, 298.15 K, ±2 kJ/mol)

Bond dissociation enthalpy

substituent: molecule; product; bond dissociation enthalpy (kJ/mol)
- 4-(trifluoromethyl)phenyl: N#CCCOCc1ccc(C(F)(F)F)cc1; N#CCCO[CH]c1ccc(C(F)(F)F)cc1 + [H]; 353.7
- oxiranyl: N#CCCOCC1CO1; N#CCCO[CH]C1CO1 + [H]; 395.6
- cyclobutyl: N#CCCOCC1CCC1; N#CCCO[CH]C1CCC1 + [H]; 396.1
- allyl: C=CCCOCCC#N; C=CC[CH]OCCC#N + [H]; 401.7
- chloro: N#CCCOCCl; N#CCCO[CH]Cl + [H]; 405.2
- H: COCCC#N; [CH2]OCCC#N + [H]; 406.1

- mercapto: SCC=C=CC1CO1; SCC=C=[C]C1CO1 + [H]; 371.6
- bromo: BrCC=C=CC1CO1; BrCC=C=[C]C1CO1 + [H]; 372.6
- 2-oxopropyl: CC(=O)CCC=C=CC1CO1; CC(=O)CCC=C=[C]C1CO1 + [H]; 376.8
- H: CC=C=CC1CO1; CC=C=[C]C1CO1 + [H]; 377.1
- methoxy: COCC=C=CC1CO1; COCC=C=[C]C1CO1 + [H]; 379.5
- amino: NCC=C=CC1CO1; NCC=C=[C]C1CO1 + [H]; 381.5

Hydrogenation of the C=O bond with [H][H]

substituent: molecule; product; reaction enthalpy (kJ/mol)
- chloro: CC(C)C(C=O)CCl; CC(C)C(CO)CCl; -75.6
- mercapto: CC(C)C(C=O)CS; CC(C)C(CO)CS; -70.4
- 2-furyl: CC(C)C(C=O)Cc1ccco1; CC(C)C(CO)Cc1ccco1; -68.8
- 4-aminophenyl: CC(C)C(C=O)Cc1ccc(N)cc1; CC(C)C(CO)Cc1ccc(N)cc1; -68.3
- H: CC(C)C(C)C=O; CC(C)C(C)CO; -65.9
- dihydroxyboryl: CC(C)C(C=O)CB(O)O; CC(C)C(CO)CB(O)O; -54.9